Electron affinities of radicals, calculated (isolated molecules, 298.15 K, from a machine-learned potential, ±0.6 kcal/mol):

radical: anion | electron affinity (kcal/mol)
CC(C)N1CCN(C[O])CC1: CC(C)N1CCN(C[O-])CC1 | 48.6
CC(C)C1=C[N]c2cc(F)ccc21: CC(C)c1c[n-]c2cc(F)ccc12 | 57.2
[CH2]C(=O)c1cc(C(N)=O)cc(C(C)=O)n1: [CH2-]C(=O)c1cc(C(N)=O)cc(C(C)=O)n1 | 59.0
[O]Cc1cccc(C#Cc2nncn2CN2CCCC2F)c1: [O-]Cc1cccc(C#Cc2nncn2CN2CCCC2F)c1 | 59.3
[NH]C(=O)c1cnc(CN)nn1: [NH-]C(=O)c1cnc(CN)nn1 | 80.9
CC(=O)c1cc(C([NH])=O)cc(C(C)=O)n1: CC(=O)c1cc(C([NH-])=O)cc(C(C)=O)n1 | 83.3